**Acidities (computed, gas phase, 298.15 K, from a machine-learned potential, ±2 kJ/mol)**

CP(C)C(=O)CC(=O)c1ccc([N+](=O)[O-])cc1:

| ion formed | atom | deprotonation enthalpy (kJ/mol) |
| --- | --- | --- |
| CP(C)C(=O)[CH-]C(=O)c1ccc([N+](=O)[O-])cc1 | C | 1368.6 |

C#CCCC(CN)C(=C)C:

| ion formed | atom | deprotonation enthalpy (kJ/mol) |
| --- | --- | --- |
| [C-]#CCCC(CN)C(=C)C | C | 1578.3 |
| C#CCCC(C[NH-])C(=C)C | N | 1628.4 |